# Heats of reaction (computed, gas phase, 298.15 K, machine-learned potential, ±0.6 kcal/mol)

reaction: type | ΔH (kcal/mol) | ΔG (kcal/mol) | log10 K
- CC(=O)OC1CC1C(=O)O + water (O) → CC(=O)OC1CC1C=O + hydrogen peroxide (OO): reverse of the oxidation of the C(=O)-H group with hydrogen peroxide | 88.2 | 86.7 | -63.5
- CC(=O)OC1CC1C(O)O → CC(=O)OC1CC1C=O + water (O): reverse of the hydration of the carbonyl group | 8.5 | -3.7 | 2.7